## Proton affinities of CC(C)(C)C=CP(=O)(O)O (computed, isolated molecules, 298.15 K, from a machine-learned potential, ±2 kJ/mol)

| ion formed | atom | proton affinity (kJ/mol) |
| --- | --- | --- |
| CC(C)(C)C=CP(O)(O)=[OH+] | O | 882 |
| CC(C)(C)C=CP(=O)(O)[OH2+] | O | 750 |